Computed geometry (isolated molecules, Å, at the energy minimum)

N[C@@](O)(CCCO)[N+](=O)[O-], C4H10N2O4

20
N[C@@](O)(CCCO)[N+](=O)[O-] C4H10N2O4
O 0.427 2.310 -1.065
C -0.791 0.178 0.602
N 0.115 -0.613 -1.532
H 1.872 1.111 -0.198
C 0.174 1.242 1.123
O -2.041 -2.186 -0.854
O -0.926 -2.956 0.841
H -0.770 -0.581 -2.023
H 0.780 0.823 1.928
H 1.621 2.699 0.520
H 0.709 -1.308 -1.966
N -1.115 -2.160 -0.067
H 0.847 -2.010 1.078
O 1.077 -1.390 0.373
H -1.536 0.627 -0.055
H 0.311 1.534 -1.622
C 1.111 1.842 0.084
H -0.434 2.038 1.555
C -0.106 -0.947 -0.171
H -1.324 -0.255 1.450

Rotational constants (GHz): 2.534, 0.839, 0.782

N#Cc1ccc(C2=CCC2)cc1, C11H9N

21
N#Cc1ccc(C2=CCC2)cc1 C11H9N
C 0.066 0.068 -0.087
C -1.128 2.549 -3.293
C 0.464 -0.790 1.019
C -0.725 1.708 -2.204
C 0.635 1.490 -1.959
N -1.451 3.228 -4.174
C -1.289 0.294 -0.343
H 2.674 -1.022 1.253
H -2.034 -0.171 0.288
C 1.021 0.678 -0.909
C -1.688 1.108 -1.393
H -2.735 1.283 -1.588
H 1.180 -3.107 2.550
H 2.072 0.510 -0.719
H 1.212 -1.702 3.634
H -0.984 -2.350 1.629
C 1.009 -2.033 2.616
C -0.360 -1.555 2.036
H 1.372 1.961 -2.593
H -0.953 -0.942 2.714
C 1.643 -1.205 1.523

Rotational constants (GHz): 3.933, 0.437, 0.395

CC(C)COC(=O)c1c([Si](C)(C)CBr)nnc(C(F)F)c1C(F)F, C14H19BrF4N2O2Si

43
CC(C)COC(=O)c1c([Si](C)(C)CBr)nnc(C(F)F)c1C(F)F C14H19BrF4N2O2Si
C -0.058 -3.615 1.039
F 1.854 -1.300 -2.424
H -0.690 -3.407 1.904
H -2.679 -4.381 0.595
C 0.577 1.973 0.212
O -1.870 0.470 -0.685
C -2.003 -4.558 -0.243
F 4.087 0.830 -2.953
H -1.605 -5.566 -0.142
C 0.638 2.947 3.024
C -0.873 -3.535 -0.245
H 0.138 3.195 3.957
C 2.356 1.901 -1.774
N 2.432 2.860 -0.858
N 1.553 2.889 0.137
H -1.419 4.383 0.951
C 0.445 0.966 -0.760
H -2.048 -2.085 -1.352
H -2.586 -4.515 -1.163
H -1.466 0.741 3.449
H -2.468 3.685 2.191
C 3.431 2.011 -2.821
C -1.224 0.622 2.391
H -2.133 0.345 1.860
H 0.361 -4.613 1.164
C -1.853 3.454 1.320
O -0.380 -1.211 -0.509
C -0.739 0.053 -0.665
H -0.506 -0.195 2.315
F 2.879 2.289 -4.034
H -2.499 3.043 0.543
H 0.763 -2.901 1.035
F 0.034 -0.382 -3.216
H 1.179 3.812 2.654
H -2.110 -1.882 0.406
C 1.326 -0.138 -2.874
Br 1.999 1.621 3.478
H 1.859 0.156 -3.773
Si -0.526 2.224 1.745
H 4.140 2.793 -2.566
H -0.217 -3.729 -1.097
C 1.372 0.907 -1.785
C -1.468 -2.158 -0.433

Rotational constants (GHz): 0.179, 0.151, 0.106

CC(C)[C@@]12SCO[C@@]1(F)CNC[C@@H]2C(F)(F)F, C10H15F4NOS

32
CC(C)[C@@]12SCO[C@@]1(F)CNC[C@@H]2C(F)(F)F C10H15F4NOS
H 0.373 2.847 1.911
H 2.869 -0.570 -1.199
H -0.334 2.925 0.302
H 0.565 0.378 1.727
C -0.340 0.095 -0.178
H 2.691 -1.905 0.702
F 0.676 -0.785 -2.129
C 0.751 -2.202 0.155
H 0.857 -2.636 -0.842
H -0.385 2.784 -2.209
H -2.186 1.650 1.375
H 1.341 2.408 0.505
H -0.339 1.341 -3.272
S -1.594 0.882 -1.261
F -1.768 -3.379 0.143
O 0.980 1.375 -1.682
C -0.163 0.930 1.128
C -1.479 1.010 1.902
C 0.347 2.356 0.938
C 0.891 0.138 -1.099
H 2.587 0.582 0.119
C -1.695 -2.149 -0.401
H -0.837 -1.372 1.299
H -1.294 1.445 2.883
N 1.868 -1.343 0.544
C 2.171 -0.273 -0.412
H -1.958 0.044 2.055
F -2.873 -1.557 -0.163
C -0.557 -1.389 0.248
C -0.281 1.703 -2.248
H 0.698 -3.018 0.872
F -1.581 -2.316 -1.713

Rotational constants (GHz): 0.602, 0.423, 0.394

CC(C)[C@@]12SCO[C@@]1(F)CNC[C@H]2C(F)(F)F, C10H15F4NOS

32
CC(C)[C@@]12SCO[C@@]1(F)CNC[C@H]2C(F)(F)F C10H15F4NOS
H -0.004 -0.216 2.310
H 0.488 3.572 0.834
C 0.052 -0.775 1.378
C 0.604 2.857 0.024
S 1.652 1.466 0.615
H 1.039 3.328 -0.852
H -1.520 -2.135 1.973
H -2.163 0.079 -0.990
H 2.597 -0.044 -1.590
H 0.385 0.007 -3.258
H -0.174 -1.217 -1.217
C -2.209 0.492 0.015
H -3.027 1.209 0.058
H 2.341 -1.464 -0.591
C -1.311 -1.474 1.133
H -1.242 -2.103 0.246
F 0.840 -2.407 2.845
F -1.065 1.593 1.700
C -0.914 1.199 0.359
H -0.838 0.913 -2.371
F 1.118 -2.821 0.758
C 0.187 0.559 -2.339
C 1.098 -1.830 1.661
H 0.844 1.429 -2.333
C 0.505 -0.363 -1.159
C 1.927 -0.881 -1.403
H -2.664 -0.157 1.869
H 1.917 -1.511 -2.292
C 0.318 0.265 0.260
F 2.335 -1.329 1.736
O -0.667 2.338 -0.355
N -2.448 -0.577 0.975

Rotational constants (GHz): 0.616, 0.413, 0.360

CC(C)[C@@]12SCO[C@]1(F)CNC[C@H]2C(F)(F)F, C10H15F4NOS

32
CC(C)[C@@]12SCO[C@]1(F)CNC[C@H]2C(F)(F)F C10H15F4NOS
F -1.680 -1.262 1.771
H -1.186 1.729 -2.297
C -1.899 -1.515 0.475
H 1.085 -2.397 -0.942
C -0.998 1.282 -0.192
H 0.352 -2.442 1.886
C -0.386 2.659 0.063
S 1.156 0.321 -1.667
H -1.669 1.072 0.640
C 1.783 -1.164 1.212
C 0.021 0.111 -0.243
F -2.960 -0.788 0.109
O 1.961 1.160 0.695
H 2.599 -1.233 0.490
H -0.187 -3.392 -0.252
H 2.225 -1.064 2.202
C 1.030 0.137 0.941
H 3.350 0.461 -0.670
C 0.328 -2.441 -0.159
C -1.815 1.369 -1.483
H -1.040 -1.371 -1.420
H -1.186 3.398 0.023
H -2.261 0.426 -1.785
H -2.625 2.083 -1.344
H 0.334 2.916 -0.716
N 1.009 -2.379 1.120
H 0.102 2.732 1.029
F 0.384 0.510 2.088
C -0.663 -1.287 -0.398
F -2.293 -2.796 0.394
C 2.454 1.079 -0.616
H 2.674 2.088 -0.954

Rotational constants (GHz): 0.633, 0.435, 0.363